Computed conformers (isolated molecules, atoms numbered as in the SMILES, hydrogens last, ±0.4 kJ/mol)

C=C(C)[C@@H]1C(=O)NC(=O)[C@@H]1P(C)C

{"conformer": "1", "shape": "C1-C2-C4-C5 13°; C8-C10-P11-C12 -40°", "energy_above_the_lowest_kj_per_mol": 0.00}
{"conformer": "2", "shape": "C1-C2-C4-C5 -127°; C8-C10-P11-C12 70°", "energy_above_the_lowest_kj_per_mol": 3.00}
{"conformer": "3", "shape": "C1-C2-C4-C5 -141°; C8-C10-P11-C12 70°", "energy_above_the_lowest_kj_per_mol": 5.39}
{"conformer": "4", "shape": "C1-C2-C4-C5 83°; C8-C10-P11-C12 79°", "energy_above_the_lowest_kj_per_mol": 8.86}
{"conformer": "5", "shape": "C1-C2-C4-C5 -146°; C8-C10-P11-C12 63°", "energy_above_the_lowest_kj_per_mol": 9.70}

C=C(C)[C@@H]1C(=O)NC(=O)[C@H]1P(C)C

{"conformer": "1", "shape": "C1-C2-C4-C5 -128°; C8-C10-P11-C12 -60°", "energy_above_the_lowest_kj_per_mol": 0.00}
{"conformer": "2", "shape": "C1-C2-C4-C5 97°; C8-C10-P11-C12 42°", "energy_above_the_lowest_kj_per_mol": 0.08}
{"conformer": "3", "shape": "C1-C2-C4-C5 -126°; C8-C10-P11-C12 -174°", "energy_above_the_lowest_kj_per_mol": 2.38}
{"conformer": "4", "shape": "C1-C2-C4-C5 96°; C8-C10-P11-C12 -72°", "energy_above_the_lowest_kj_per_mol": 3.48}

C[Si](C)(C)CCCBr

{"conformer": "1", "shape": "C1-Si2-C5-C6 -180°; Si2-C5-C6-C7 -180°; C5-C6-C7-Br8 -180°", "energy_above_the_lowest_kj_per_mol": 0.00}
{"conformer": "2", "shape": "C1-Si2-C5-C6 -177°; Si2-C5-C6-C7 -180°; C5-C6-C7-Br8 66°", "energy_above_the_lowest_kj_per_mol": 0.83}
{"conformer": "3", "shape": "C1-Si2-C5-C6 81°; Si2-C5-C6-C7 -60°; C5-C6-C7-Br8 -62°", "energy_above_the_lowest_kj_per_mol": 3.96}
{"conformer": "4", "shape": "C1-Si2-C5-C6 83°; Si2-C5-C6-C7 -63°; C5-C6-C7-Br8 -177°", "energy_above_the_lowest_kj_per_mol": 5.80}
{"conformer": "5", "shape": "C1-Si2-C5-C6 -77°; Si2-C5-C6-C7 65°; C5-C6-C7-Br8 -93°", "energy_above_the_lowest_kj_per_mol": 13.99}

C#Cc1ccccc1/C=N/c1c(C)ccc2nnccc12

{"conformer": "1", "shape": "C7-C8-C9-N10 -3°; C9-N10-C11-C12 -60°", "energy_above_the_lowest_kj_per_mol": 0.00}
{"conformer": "2", "shape": "C7-C8-C9-N10 5°; C9-N10-C11-C12 124°", "energy_above_the_lowest_kj_per_mol": 0.52}
{"conformer": "3", "shape": "C7-C8-C9-N10 166°; C9-N10-C11-C12 59°", "energy_above_the_lowest_kj_per_mol": 12.90}

CO[C@@H]1CCN[C@@H]([C@H](O)c2cnn([C@H](N)C(=O)O)c2)CC1

{"conformer": "1", "shape": "C1-O2-C3-C4 -68°; N6-C7-C8-O9 -48°; C7-C8-O9-H33 33°; C7-C8-C10-C11 68°; N12-N13-C14-N15 -91°; hydrogen bond O9-H···N6 2.04 Å", "energy_above_the_lowest_kj_per_mol": 0.00}
{"conformer": "2", "shape": "C1-O2-C3-C4 -161°; N6-C7-C8-O9 -51°; C7-C8-O9-H33 37°; C7-C8-C10-C11 -99°; N12-N13-C14-N15 -144°; hydrogen bond O9-H···N6 2.09 Å", "energy_above_the_lowest_kj_per_mol": 0.31}
{"conformer": "3", "shape": "C1-O2-C3-C4 -156°; N6-C7-C8-O9 -51°; C7-C8-O9-H33 35°; C7-C8-C10-C11 66°; N12-N13-C14-N15 -142°; hydrogen bond O9-H···N6 2.08 Å", "energy_above_the_lowest_kj_per_mol": 4.31}
{"conformer": "4", "shape": "C1-O2-C3-C4 -154°; N6-C7-C8-O9 -48°; C7-C8-O9-H33 33°; C7-C8-C10-C11 -100°; N12-N13-C14-N15 153°; hydrogen bond O9-H···N6 2.04 Å", "energy_above_the_lowest_kj_per_mol": 6.68}
{"conformer": "5", "shape": "C1-O2-C3-C4 -152°; N6-C7-C8-O9 -44°; C7-C8-O9-H33 31°; C7-C8-C10-C11 -3°; N12-N13-C14-N15 -168°; hydrogen bond O9-H···N6 2.02 Å; hydrogen bond O18-H···N12 1.91 Å", "energy_above_the_lowest_kj_per_mol": 6.83}

C=C[C@@H](N/C=C/C#CC)C1CCC1

{"conformer": "1", "shape": "C1-C2-C3-N4 7°; C2-C3-N4-C5 -159°; C3-N4-C5-C6 -149°; C2-C3-C10-C11 169°", "energy_above_the_lowest_kj_per_mol": 0.00}
{"conformer": "2", "shape": "C1-C2-C3-N4 -2°; C2-C3-N4-C5 -76°; C3-N4-C5-C6 -3°; C2-C3-C10-C11 69°", "energy_above_the_lowest_kj_per_mol": 0.68}
{"conformer": "3", "shape": "C1-C2-C3-N4 -11°; C2-C3-N4-C5 -75°; C3-N4-C5-C6 -152°; C2-C3-C10-C11 169°", "energy_above_the_lowest_kj_per_mol": 0.77}
{"conformer": "4", "shape": "C1-C2-C3-N4 2°; C2-C3-N4-C5 -81°; C3-N4-C5-C6 153°; C2-C3-C10-C11 -74°", "energy_above_the_lowest_kj_per_mol": 0.95}
{"conformer": "5", "shape": "C1-C2-C3-N4 10°; C2-C3-N4-C5 -145°; C3-N4-C5-C6 0°; C2-C3-C10-C11 -65°", "energy_above_the_lowest_kj_per_mol": 1.74}